# Bond dissociation enthalpy by substituent (calculated, gas phase, 298.15 K, from a machine-learned potential, ±0.5 kcal/mol)

{"substituent": "dimethylamino", "molecule": "CN(C)c1ccccc1N", "product": "CN(C)c1c[c]ccc1N + [H]", "bond_dissociation_enthalpy_kcal_per_mol": 113.1}
{"substituent": "hydroxy", "molecule": "Nc1ccccc1O", "product": "Nc1cc[c]cc1O + [H]", "bond_dissociation_enthalpy_kcal_per_mol": 113.1}
{"substituent": "amino", "molecule": "Nc1ccccc1N", "product": "Nc1c[c]ccc1N + [H]", "bond_dissociation_enthalpy_kcal_per_mol": 113.2}
{"substituent": "isopropyl", "molecule": "CC(C)c1ccccc1N", "product": "CC(C)c1c[c]ccc1N + [H]", "bond_dissociation_enthalpy_kcal_per_mol": 113.3}
{"substituent": "tert-butyl", "molecule": "CC(C)(C)c1ccccc1N", "product": "CC(C)(C)c1c[c]ccc1N + [H]", "bond_dissociation_enthalpy_kcal_per_mol": 113.3}
{"substituent": "methoxy", "molecule": "COc1ccccc1N", "product": "COc1c[c]ccc1N + [H]", "bond_dissociation_enthalpy_kcal_per_mol": 113.4}
{"substituent": "ethyl", "molecule": "CCc1ccccc1N", "product": "CCc1c[c]ccc1N + [H]", "bond_dissociation_enthalpy_kcal_per_mol": 113.4}
{"substituent": "cyclopropyl", "molecule": "Nc1ccccc1C1CC1", "product": "Nc1cc[c]cc1C1CC1 + [H]", "bond_dissociation_enthalpy_kcal_per_mol": 113.4}
{"substituent": "methyl", "molecule": "Cc1ccccc1N", "product": "Cc1c[c]ccc1N + [H]", "bond_dissociation_enthalpy_kcal_per_mol": 113.4}
{"substituent": "vinyl", "molecule": "C=Cc1ccccc1N", "product": "C=Cc1c[c]ccc1N + [H]", "bond_dissociation_enthalpy_kcal_per_mol": 113.5}
{"substituent": "benzyl", "molecule": "Nc1ccccc1Cc1ccccc1", "product": "Nc1cc[c]cc1Cc1ccccc1 + [H]", "bond_dissociation_enthalpy_kcal_per_mol": 113.5}
{"substituent": "aminomethyl", "molecule": "NCc1ccccc1N", "product": "NCc1c[c]ccc1N + [H]", "bond_dissociation_enthalpy_kcal_per_mol": 113.5}
{"substituent": "methylthio", "molecule": "CSc1ccccc1N", "product": "CSc1c[c]ccc1N + [H]", "bond_dissociation_enthalpy_kcal_per_mol": 113.6}
{"substituent": "phenyl", "molecule": "Nc1ccccc1-c1ccccc1", "product": "Nc1cc[c]cc1-c1ccccc1 + [H]", "bond_dissociation_enthalpy_kcal_per_mol": 113.6}
{"substituent": "H", "molecule": "Nc1ccccc1 (aniline)", "product": "Nc1cc[c]cc1 + [H]", "bond_dissociation_enthalpy_kcal_per_mol": 113.6}
{"substituent": "mercapto", "molecule": "Nc1ccccc1S", "product": "Nc1cc[c]cc1S + [H]", "bond_dissociation_enthalpy_kcal_per_mol": 113.7}
{"substituent": "hydroxymethyl", "molecule": "Nc1ccccc1CO", "product": "Nc1cc[c]cc1CO + [H]", "bond_dissociation_enthalpy_kcal_per_mol": 113.7}
{"substituent": "bromo", "molecule": "Nc1ccccc1Br", "product": "Nc1cc[c]cc1Br + [H]", "bond_dissociation_enthalpy_kcal_per_mol": 113.8}
{"substituent": "chloro", "molecule": "Nc1ccccc1Cl", "product": "Nc1cc[c]cc1Cl + [H]", "bond_dissociation_enthalpy_kcal_per_mol": 113.8}
{"substituent": "acetamido", "molecule": "CC(=O)Nc1ccccc1N", "product": "CC(=O)Nc1c[c]ccc1N + [H]", "bond_dissociation_enthalpy_kcal_per_mol": 113.8}
{"substituent": "acetoxy", "molecule": "CC(=O)Oc1ccccc1N", "product": "CC(=O)Oc1c[c]ccc1N + [H]", "bond_dissociation_enthalpy_kcal_per_mol": 113.8}
{"substituent": "fluoro", "molecule": "Nc1ccccc1F", "product": "Nc1cc[c]cc1F + [H]", "bond_dissociation_enthalpy_kcal_per_mol": 113.9}
{"substituent": "ethynyl", "molecule": "C#Cc1ccccc1N", "product": "C#Cc1c[c]ccc1N + [H]", "bond_dissociation_enthalpy_kcal_per_mol": 113.9}
{"substituent": "carbamoyl", "molecule": "NC(=O)c1ccccc1N", "product": "NC(=O)c1c[c]ccc1N + [H]", "bond_dissociation_enthalpy_kcal_per_mol": 114.0}
{"substituent": "methoxycarbonyl", "molecule": "COC(=O)c1ccccc1N", "product": "COC(=O)c1c[c]ccc1N + [H]", "bond_dissociation_enthalpy_kcal_per_mol": 114.1}
{"substituent": "acetyl", "molecule": "CC(=O)c1ccccc1N", "product": "CC(=O)c1c[c]ccc1N + [H]", "bond_dissociation_enthalpy_kcal_per_mol": 114.1}
{"substituent": "carboxy", "molecule": "Nc1ccccc1C(=O)O", "product": "Nc1cc[c]cc1C(=O)O + [H]", "bond_dissociation_enthalpy_kcal_per_mol": 114.2}
{"substituent": "formyl", "molecule": "Nc1ccccc1C=O", "product": "Nc1cc[c]cc1C=O + [H]", "bond_dissociation_enthalpy_kcal_per_mol": 114.2}
{"substituent": "methylsulfonyl", "molecule": "CS(=O)(=O)c1ccccc1N", "product": "CS(=O)(=O)c1c[c]ccc1N + [H]", "bond_dissociation_enthalpy_kcal_per_mol": 114.2}
{"substituent": "trifluoromethyl", "molecule": "Nc1ccccc1C(F)(F)F", "product": "Nc1cc[c]cc1C(F)(F)F + [H]", "bond_dissociation_enthalpy_kcal_per_mol": 114.3}
{"substituent": "cyano", "molecule": "N#Cc1ccccc1N", "product": "N#Cc1c[c]ccc1N + [H]", "bond_dissociation_enthalpy_kcal_per_mol": 114.4}
{"substituent": "nitro", "molecule": "Nc1ccccc1[N+](=O)[O-]", "product": "Nc1cc[c]cc1[N+](=O)[O-] + [H]", "bond_dissociation_enthalpy_kcal_per_mol": 114.6}

{"substituent": "methylsulfonyl", "molecule": "CS(=O)(=O)CC(N)O", "product": "CS(=O)(=O)C[CH]N + [OH]", "bond_dissociation_enthalpy_kcal_per_mol": 91.1}
{"substituent": "acetoxy", "molecule": "CC(=O)OCC(N)O", "product": "CC(=O)OC[CH]N + [OH]", "bond_dissociation_enthalpy_kcal_per_mol": 92.0}
{"substituent": "tert-butyl", "molecule": "CC(C)(C)CC(N)O", "product": "CC(C)(C)C[CH]N + [OH]", "bond_dissociation_enthalpy_kcal_per_mol": 92.4}
{"substituent": "trifluoromethyl", "molecule": "NC(O)CC(F)(F)F", "product": "N[CH]CC(F)(F)F + [OH]", "bond_dissociation_enthalpy_kcal_per_mol": 92.8}
{"substituent": "trifluoromethoxy", "molecule": "NC(O)COC(F)(F)F", "product": "N[CH]COC(F)(F)F + [OH]", "bond_dissociation_enthalpy_kcal_per_mol": 93.4}
{"substituent": "mercapto", "molecule": "NC(O)CS", "product": "N[CH]CS + [OH]", "bond_dissociation_enthalpy_kcal_per_mol": 93.7}
{"substituent": "isopropyl", "molecule": "CC(C)CC(N)O", "product": "CC(C)C[CH]N + [OH]", "bond_dissociation_enthalpy_kcal_per_mol": 93.8}
{"substituent": "trimethylsilyl", "molecule": "C[Si](C)(C)CC(N)O", "product": "C[Si](C)(C)C[CH]N + [OH]", "bond_dissociation_enthalpy_kcal_per_mol": 93.8}
{"substituent": "2-oxopropyl", "molecule": "CC(=O)CCC(N)O", "product": "CC(=O)CC[CH]N + [OH]", "bond_dissociation_enthalpy_kcal_per_mol": 93.9}
{"substituent": "4-nitrophenyl", "molecule": "NC(O)Cc1ccc([N+](=O)[O-])cc1", "product": "N[CH]Cc1ccc([N+](=O)[O-])cc1 + [OH]", "bond_dissociation_enthalpy_kcal_per_mol": 94.1}
{"substituent": "4-cyanophenyl", "molecule": "N#Cc1ccc(CC(N)O)cc1", "product": "N#Cc1ccc(C[CH]N)cc1 + [OH]", "bond_dissociation_enthalpy_kcal_per_mol": 94.2}
{"substituent": "isopropenyl", "molecule": "C=C(C)CC(N)O", "product": "C=C(C)C[CH]N + [OH]", "bond_dissociation_enthalpy_kcal_per_mol": 94.2}
{"substituent": "difluoromethyl", "molecule": "NC(O)CC(F)F", "product": "N[CH]CC(F)F + [OH]", "bond_dissociation_enthalpy_kcal_per_mol": 94.2}
{"substituent": "2-hydroxyethyl", "molecule": "NC(O)CCCO", "product": "N[CH]CCCO + [OH]", "bond_dissociation_enthalpy_kcal_per_mol": 94.2}
{"substituent": "propargyl", "molecule": "C#CCCC(N)O", "product": "C#CCC[CH]N + [OH]", "bond_dissociation_enthalpy_kcal_per_mol": 94.3}
{"substituent": "dimethylamino", "molecule": "CN(C)CC(N)O", "product": "CN(C)C[CH]N + [OH]", "bond_dissociation_enthalpy_kcal_per_mol": 94.4}
{"substituent": "cyano", "molecule": "N#CCC(N)O", "product": "N#CC[CH]N + [OH]", "bond_dissociation_enthalpy_kcal_per_mol": 94.4}
{"substituent": "ethyl", "molecule": "CCCC(N)O", "product": "CCC[CH]N + [OH]", "bond_dissociation_enthalpy_kcal_per_mol": 94.4}
{"substituent": "4-pyridyl", "molecule": "NC(O)Cc1ccncc1", "product": "N[CH]Cc1ccncc1 + [OH]", "bond_dissociation_enthalpy_kcal_per_mol": 94.4}
{"substituent": "cyclobutyl", "molecule": "NC(O)CC1CCC1", "product": "N[CH]CC1CCC1 + [OH]", "bond_dissociation_enthalpy_kcal_per_mol": 94.5}
{"substituent": "4-chlorophenyl", "molecule": "NC(O)Cc1ccc(Cl)cc1", "product": "N[CH]Cc1ccc(Cl)cc1 + [OH]", "bond_dissociation_enthalpy_kcal_per_mol": 94.5}
{"substituent": "cyclopropyl", "molecule": "NC(O)CC1CC1", "product": "N[CH]CC1CC1 + [OH]", "bond_dissociation_enthalpy_kcal_per_mol": 94.5}
{"substituent": "phenoxy", "molecule": "NC(O)COc1ccccc1", "product": "N[CH]COc1ccccc1 + [OH]", "bond_dissociation_enthalpy_kcal_per_mol": 94.6}
{"substituent": "methyl", "molecule": "CCC(N)O", "product": "CC[CH]N + [OH]", "bond_dissociation_enthalpy_kcal_per_mol": 94.7}
{"substituent": "2-thienyl", "molecule": "NC(O)Cc1cccs1", "product": "N[CH]Cc1cccs1 + [OH]", "bond_dissociation_enthalpy_kcal_per_mol": 94.7}
{"substituent": "4-fluorophenyl", "molecule": "NC(O)Cc1ccc(F)cc1", "product": "N[CH]Cc1ccc(F)cc1 + [OH]", "bond_dissociation_enthalpy_kcal_per_mol": 94.7}
{"substituent": "allyl", "molecule": "C=CCCC(N)O", "product": "C=CCC[CH]N + [OH]", "bond_dissociation_enthalpy_kcal_per_mol": 94.7}
{"substituent": "carboxymethyl", "molecule": "NC(O)CCC(=O)O", "product": "N[CH]CCC(=O)O + [OH]", "bond_dissociation_enthalpy_kcal_per_mol": 94.8}
{"substituent": "formyl", "molecule": "NC(O)CC=O", "product": "N[CH]CC=O + [OH]", "bond_dissociation_enthalpy_kcal_per_mol": 94.8}
{"substituent": "phenyl", "molecule": "NC(O)Cc1ccccc1", "product": "N[CH]Cc1ccccc1 + [OH]", "bond_dissociation_enthalpy_kcal_per_mol": 94.9}
{"substituent": "amino", "molecule": "NCC(N)O", "product": "N[CH]CN + [OH]", "bond_dissociation_enthalpy_kcal_per_mol": 94.9}
{"substituent": "acetamido", "molecule": "CC(=O)NCC(N)O", "product": "CC(=O)NC[CH]N + [OH]", "bond_dissociation_enthalpy_kcal_per_mol": 95.0}
{"substituent": "hydroxy", "molecule": "NC(O)CO", "product": "N[CH]CO + [OH]", "bond_dissociation_enthalpy_kcal_per_mol": 95.0}
{"substituent": "carboxy", "molecule": "NC(O)CC(=O)O", "product": "N[CH]CC(=O)O + [OH]", "bond_dissociation_enthalpy_kcal_per_mol": 95.1}
{"substituent": "methoxycarbonyl", "molecule": "COC(=O)CC(N)O", "product": "COC(=O)C[CH]N + [OH]", "bond_dissociation_enthalpy_kcal_per_mol": 95.2}
{"substituent": "2-furyl", "molecule": "NC(O)Cc1ccco1", "product": "N[CH]Cc1ccco1 + [OH]", "bond_dissociation_enthalpy_kcal_per_mol": 95.3}
{"substituent": "ethynyl", "molecule": "C#CCC(N)O", "product": "C#CC[CH]N + [OH]", "bond_dissociation_enthalpy_kcal_per_mol": 95.4}
{"substituent": "carbamoyl", "molecule": "NC(=O)CC(N)O", "product": "N[CH]CC(N)=O + [OH]", "bond_dissociation_enthalpy_kcal_per_mol": 95.5}
{"substituent": "propynyl", "molecule": "CC#CCC(N)O", "product": "CC#CC[CH]N + [OH]", "bond_dissociation_enthalpy_kcal_per_mol": 95.8}
{"substituent": "dihydroxyboryl", "molecule": "NC(O)CB(O)O", "product": "N[CH]CB(O)O + [OH]", "bond_dissociation_enthalpy_kcal_per_mol": 95.9}

{"substituent": "dimethylamino", "molecule": "CCC(=O)OCN(C)C", "product": "[CH2]C + CN(C)CO[C]=O", "bond_dissociation_enthalpy_kcal_per_mol": 91.1}
{"substituent": "amino", "molecule": "CCC(=O)OCN", "product": "[CH2]C + NCO[C]=O", "bond_dissociation_enthalpy_kcal_per_mol": 92.0}
{"substituent": "methoxy", "molecule": "CCC(=O)OCOC", "product": "[CH2]C + COCO[C]=O", "bond_dissociation_enthalpy_kcal_per_mol": 92.4}
{"substituent": "bromo", "molecule": "CCC(=O)OCBr", "product": "[CH2]C + O=[C]OCBr", "bond_dissociation_enthalpy_kcal_per_mol": 93.0}
{"substituent": "cyclopropyl", "molecule": "CCC(=O)OCC1CC1", "product": "[CH2]C + O=[C]OCC1CC1", "bond_dissociation_enthalpy_kcal_per_mol": 93.0}
{"substituent": "isopropyl", "molecule": "CCC(=O)OCC(C)C", "product": "[CH2]C + CC(C)CO[C]=O", "bond_dissociation_enthalpy_kcal_per_mol": 93.0}
{"substituent": "ethyl", "molecule": "CCCOC(=O)CC", "product": "CCCO[C]=O + [CH2]C", "bond_dissociation_enthalpy_kcal_per_mol": 93.1}
{"substituent": "tert-butyl", "molecule": "CCC(=O)OCC(C)(C)C", "product": "[CH2]C + CC(C)(C)CO[C]=O", "bond_dissociation_enthalpy_kcal_per_mol": 93.1}
{"substituent": "methyl", "molecule": "CCOC(=O)CC", "product": "CCO[C]=O + [CH2]C", "bond_dissociation_enthalpy_kcal_per_mol": 93.1}
{"substituent": "aminomethyl", "molecule": "CCC(=O)OCCN", "product": "[CH2]C + NCCO[C]=O", "bond_dissociation_enthalpy_kcal_per_mol": 93.2}
{"substituent": "phenyl", "molecule": "CCC(=O)OCc1ccccc1", "product": "[CH2]C + O=[C]OCc1ccccc1", "bond_dissociation_enthalpy_kcal_per_mol": 93.2}
{"substituent": "vinyl", "molecule": "C=CCOC(=O)CC", "product": "C=CCO[C]=O + [CH2]C", "bond_dissociation_enthalpy_kcal_per_mol": 93.3}
{"substituent": "methylthio", "molecule": "CCC(=O)OCSC", "product": "[CH2]C + CSCO[C]=O", "bond_dissociation_enthalpy_kcal_per_mol": 93.3}
{"substituent": "benzyl", "molecule": "CCC(=O)OCCc1ccccc1", "product": "[CH2]C + O=[C]OCCc1ccccc1", "bond_dissociation_enthalpy_kcal_per_mol": 93.4}
{"substituent": "H", "molecule": "CCC(=O)OC", "product": "[CH2]C + CO[C]=O", "bond_dissociation_enthalpy_kcal_per_mol": 93.6}
{"substituent": "hydroxymethyl", "molecule": "CCC(=O)OCCO", "product": "[CH2]C + O=[C]OCCO", "bond_dissociation_enthalpy_kcal_per_mol": 93.8}
{"substituent": "chloro", "molecule": "CCC(=O)OCCl", "product": "[CH2]C + O=[C]OCCl", "bond_dissociation_enthalpy_kcal_per_mol": 93.8}
{"substituent": "acetoxy", "molecule": "CCC(=O)OCOC(C)=O", "product": "[CH2]C + CC(=O)OCO[C]=O", "bond_dissociation_enthalpy_kcal_per_mol": 93.9}
{"substituent": "fluoro", "molecule": "CCC(=O)OCF", "product": "[CH2]C + O=[C]OCF", "bond_dissociation_enthalpy_kcal_per_mol": 94.0}
{"substituent": "ethynyl", "molecule": "C#CCOC(=O)CC", "product": "C#CCO[C]=O + [CH2]C", "bond_dissociation_enthalpy_kcal_per_mol": 94.1}
{"substituent": "acetamido", "molecule": "CCC(=O)OCNC(C)=O", "product": "[CH2]C + CC(=O)NCO[C]=O", "bond_dissociation_enthalpy_kcal_per_mol": 94.2}
{"substituent": "chloromethyl", "molecule": "CCC(=O)OCCCl", "product": "[CH2]C + O=[C]OCCCl", "bond_dissociation_enthalpy_kcal_per_mol": 94.2}
{"substituent": "carbamoyl", "molecule": "CCC(=O)OCC(N)=O", "product": "[CH2]C + NC(=O)CO[C]=O", "bond_dissociation_enthalpy_kcal_per_mol": 94.2}
{"substituent": "mercapto", "molecule": "CCC(=O)OCS", "product": "[CH2]C + O=[C]OCS", "bond_dissociation_enthalpy_kcal_per_mol": 94.4}
{"substituent": "hydroxy", "molecule": "CCC(=O)OCO", "product": "[CH2]C + O=[C]OCO", "bond_dissociation_enthalpy_kcal_per_mol": 94.6}
{"substituent": "acetyl", "molecule": "CCC(=O)OCC(C)=O", "product": "[CH2]C + CC(=O)CO[C]=O", "bond_dissociation_enthalpy_kcal_per_mol": 95.3}
{"substituent": "methylsulfonyl", "molecule": "CCC(=O)OCS(C)(=O)=O", "product": "[CH2]C + CS(=O)(=O)CO[C]=O", "bond_dissociation_enthalpy_kcal_per_mol": 95.3}
{"substituent": "methoxycarbonyl", "molecule": "CCC(=O)OCC(=O)OC", "product": "[CH2]C + COC(=O)CO[C]=O", "bond_dissociation_enthalpy_kcal_per_mol": 95.3}
{"substituent": "trifluoromethyl", "molecule": "CCC(=O)OCC(F)(F)F", "product": "[CH2]C + O=[C]OCC(F)(F)F", "bond_dissociation_enthalpy_kcal_per_mol": 95.4}
{"substituent": "formyl", "molecule": "CCC(=O)OCC=O", "product": "[CH2]C + O=[C]OCC=O", "bond_dissociation_enthalpy_kcal_per_mol": 95.5}
{"substituent": "carboxy", "molecule": "CCC(=O)OCC(=O)O", "product": "[CH2]C + O=[C]OCC(=O)O", "bond_dissociation_enthalpy_kcal_per_mol": 95.5}
{"substituent": "cyano", "molecule": "CCC(=O)OCC#N", "product": "[CH2]C + N#CCO[C]=O", "bond_dissociation_enthalpy_kcal_per_mol": 95.9}
{"substituent": "nitro", "molecule": "CCC(=O)OC[N+](=O)[O-]", "product": "[CH2]C + O=[C]OC[N+](=O)[O-]", "bond_dissociation_enthalpy_kcal_per_mol": 97.7}